Bonds broken and formed (computed, gas phase, 298.15 K, bond dissociation enthalpies in kcal/mol, from a machine-learned potential, ±0.6 kcal/mol)

C=Cc1cccc2ccc(C=O)cc12 + hydrogen chloride, Cl → C=Cc1cc(Cl)cc2ccc(C=O)cc12 + hydrogen, [H][H]: ΔH 14.8 kcal/mol
  broken: C-H in C=Cc1cccc2ccc(C=O)cc12 112.8, Cl-H in hydrogen chloride, Cl 103.0
  formed: C-Cl in C=Cc1cc(Cl)cc2ccc(C=O)cc12 96.9, H-H in hydrogen, [H][H] 104.1

CC(=O)Oc1ccnc(F)c1 + hydrogen peroxide, OO → Oc1ccnc(F)c1 + peracetic acid, CC(=O)OO: ΔH -9.1 kcal/mol
  broken: C-O in CC(=O)Oc1ccnc(F)c1 99.9, O-O in hydrogen peroxide, OO 50.1
  formed: C-O in Oc1ccnc(F)c1 113.3, O-O in peracetic acid, CC(=O)OO 45.8

C#CCNC(=O)C(N)C(C)(C)C + chlorine, ClCl → CC(C)(C)C(N)C(=O)NCCl + chloroacetylene, C#CCl: ΔH -14.5 kcal/mol
  broken: C-C in C#CCNC(=O)C(N)C(C)(C)C 115.6, Cl-Cl in chlorine, ClCl 57.8
  formed: C-Cl in CC(C)(C)C(N)C(=O)NCCl 78.3, C-Cl in chloroacetylene, C#CCl 109.6

OCC=CC(O)C1CC1 + chlorine, ClCl → OC(C=CCl)C1CC1 + OCCl: ΔH -22.8 kcal/mol
  broken: C-C in OCC=CC(O)C1CC1 98.0, Cl-Cl in chlorine, ClCl 57.8
  formed: C-Cl in OC(C=CCl)C1CC1 95.4, C-Cl in OCCl 83.2